Bond dissociation enthalpies, calculated (gas phase, 298.15 K, machine-learned potential, ±1.8 kJ/mol):

C=CC=NP(C)C:

| bond | radicals formed | bond dissociation enthalpy (kJ/mol) |
| --- | --- | --- |
| C-H | [CH]=CC=NP(C)C + [H] | 470 |
| C-H | C=[C]C=NP(C)C + [H] | 468 |
| C-C | [CH]=C + [CH]=NP(C)C | 425 |
| C-H | [CH2]P(C)N=CC=C + [H] | 410 |
| C-H | C=C[C]=NP(C)C + [H] | 398 |
| C-P | C=CC=N[P]C + [CH3] | 294 |
| N-P | C=CC=[N] + C[P]C | 287 |

CC(C)c1nnn[nH]1:

| bond | radicals formed | bond dissociation enthalpy (kJ/mol) |
| --- | --- | --- |
| C-C | C[CH]C + [c]1nnn[nH]1 | 472 |
| N-H | CC(C)C1=NN=N[N]1 + [H] | 451 |
| C-H | [CH2]C(C)c1nnn[nH]1 + [H] | 426 |
| C-H | C[C](C)c1nnn[nH]1 + [H] | 366 |
| C-C | [CH3] + C[CH]c1nnn[nH]1 | 332 |

CSCC(C)CF:

| bond | radicals formed | bond dissociation enthalpy (kJ/mol) |
| --- | --- | --- |
| C-F | [CH2]C(C)CSC + [F] | 475 |
| C-H | [CH2]C(CF)CSC + [H] | 427 |
| C-H | CSCC(C)[CH]F + [H] | 419 |
| C-H | CSC[C](C)CF + [H] | 401 |
| C-H | [CH2]SCC(C)CF + [H] | 390 |
| C-H | CS[CH]C(C)CF + [H] | 387 |
| C-C | C[CH]CSC + [CH2]F | 374 |
| C-C | CSC[CH]CF + [CH3] | 370 |
| C-C | [CH2]SC + C[CH]CF | 340 |
| C-S | C[S] + [CH2]C(C)CF | 306 |
| C-S | [CH3] + CC(CF)C[S] | 305 |

OCCCO:

| bond | radicals formed | bond dissociation enthalpy (kJ/mol) |
| --- | --- | --- |
| O-H | [O]CCCO + [H] | 442 |
| C-H | OC[CH]CO + [H] | 422 |
| C-O | [OH] + [CH2]CCO | 401 |
| C-H | O[CH]CCO + [H] | 391 |
| C-C | [CH2]O + [CH2]CO | 369 |

CC(Br)[Si](C)(C)C:

| bond | radicals formed | bond dissociation enthalpy (kJ/mol) |
| --- | --- | --- |
| C-H | [CH2][Si](C)(C)C(C)Br + [H] | 424 |
| C-H | [CH2]C(Br)[Si](C)(C)C + [H] | 410 |
| C-H | C[C](Br)[Si](C)(C)C + [H] | 390 |
| C-Si | CC(Br)[Si](C)C + [CH3] | 385 |
| C-Si | C[CH]Br + C[Si](C)C | 371 |
| C-C | [CH3] + C[Si](C)(C)[CH]Br | 355 |
| C-Br | C[CH][Si](C)(C)C + [Br] | 289 |

C=CS(=O)(=O)CCN:

| bond | radicals formed | bond dissociation enthalpy (kJ/mol) |
| --- | --- | --- |
| C-H | C=[C]S(=O)(=O)CCN + [H] | 465 |
| C-H | [CH]=CS(=O)(=O)CCN + [H] | 465 |
| N-H | C=CS(=O)(=O)CC[NH] + [H] | 423 |
| C-H | C=CS(=O)(=O)[CH]CN + [H] | 417 |
| C-H | C=CS(=O)(=O)C[CH]N + [H] | 372 |
| C-C | [CH2]S(=O)(=O)C=C + [CH2]N | 360 |
| C-N | [CH2]CS(=O)(=O)C=C + [NH2] | 359 |
| C-S | [CH]=C + NCC[S](=O)=O | 333 |
| C-S | C=C[S](=O)=O + [CH2]CN | 306 |

O=[N+]([O-])c1ccon1:

| bond | radicals formed | bond dissociation enthalpy (kJ/mol) |
| --- | --- | --- |
| C-H | O=[N+]([O-])c1[c]con1 + [H] | 519 |
| C-H | O=[N+]([O-])c1c[c]on1 + [H] | 502 |
| C-N | O=[N+][O-] + [c]1ccon1 | 288 |